## Conformers, calculated (isolated molecules, atoms numbered as in the SMILES, hydrogens last, ±0.4 kJ/mol)

### CC=C=COC(F)(F)F

| conformer | shape | ΔE (kJ/mol) |
| --- | --- | --- |
| 1 | C3-C4-O5-C6 2°; C4-O5-C6-F7 -62° | 0.0 |
| 2 | C3-C4-O5-C6 -155°; C4-O5-C6-F7 -60° | 0.4 |
| 3 | C3-C4-O5-C6 -168°; C4-O5-C6-F7 179° | 0.5 |
| 4 | C3-C4-O5-C6 165°; C4-O5-C6-F7 -179° | 0.5 |

### CC=C=Cc1ccc(C)cc1

| conformer | shape | ΔE (kJ/mol) |
| --- | --- | --- |
| 1 | C3-C4-C5-C6 1° | 0.0 |
| 2 | C3-C4-C5-C6 2° | 0.1 |

### CC=C=Cc1ccc(OC)cc1

| conformer | shape | ΔE (kJ/mol) |
| --- | --- | --- |
| 1 | C3-C4-C5-C6 1°; C7-C8-O9-C10 -179° | 0.0 |
| 2 | C3-C4-C5-C6 1°; C7-C8-O9-C10 1° | 0.7 |

### CCC=C=CC(C)=O

| conformer | shape | ΔE (kJ/mol) |
| --- | --- | --- |
| 1 | C1-C2-C3-C4 1°; C4-C5-C6-C7 0° | 0.0 |
| 2 | C1-C2-C3-C4 -120°; C4-C5-C6-C7 -1° | 1.5 |
| 3 | C1-C2-C3-C4 115°; C4-C5-C6-C7 1° | 1.5 |
| 4 | C1-C2-C3-C4 -117°; C4-C5-C6-C7 0° | 1.7 |

### CCC=C=CCC(=O)O

| conformer | shape | ΔE (kJ/mol) |
| --- | --- | --- |
| 1 | C1-C2-C3-C4 118°; C4-C5-C6-C7 -130°; C5-C6-C7-O8 -12°; C6-C7-O9-H19 178° | 0.0 |
| 2 | C1-C2-C3-C4 -119°; C4-C5-C6-C7 -130°; C5-C6-C7-O8 -12°; C6-C7-O9-H19 178° | 0.0 |
| 3 | C1-C2-C3-C4 -120°; C4-C5-C6-C7 130°; C5-C6-C7-O8 12°; C6-C7-O9-H19 -178° | 0.2 |
| 4 | C1-C2-C3-C4 -119°; C4-C5-C6-C7 -129°; C5-C6-C7-O8 -10°; C6-C7-O9-H19 179° | 0.3 |

### CCC=C=CCC(=O)OC

| conformer | shape | ΔE (kJ/mol) |
| --- | --- | --- |
| 1 | C1-C2-C3-C4 0°; C4-C5-C6-C7 -130°; C5-C6-C7-O8 -15°; C6-C7-O9-C10 178° | 0.0 |
| 2 | C1-C2-C3-C4 1°; C4-C5-C6-C7 108°; C5-C6-C7-O8 -104°; C6-C7-O9-C10 -177° | 0.0 |
| 3 | C1-C2-C3-C4 -113°; C4-C5-C6-C7 133°; C5-C6-C7-O8 12°; C6-C7-O9-C10 -178° | 1.5 |
| 4 | C1-C2-C3-C4 -119°; C4-C5-C6-C7 115°; C5-C6-C7-O8 -117°; C6-C7-O9-C10 -179° | 2.6 |
| 5 | C1-C2-C3-C4 -119°; C4-C5-C6-C7 117°; C5-C6-C7-O8 -118°; C6-C7-O9-C10 -179° | 2.9 |